## Deprotonation enthalpies of NCN1CCN(CN)CC1 (computed, gas phase, 298.15 K, ±0.5 kcal/mol)

ion formed	atom	deprotonation enthalpy (kcal/mol)
[NH-]CN1CCN(CN)CC1	N	388.3